**Computed reaction thermochemistry (isolated molecules, 298.15 K, ±0.019 eV)**

reaction,heat of reaction (eV),Gibbs energy of reaction (eV)
CC=CCS + Cl -> CC(Cl)CCS,-0.693,-0.205
CC=CCS + BrBr -> CC(Br)C(Br)CS,-1.255,-0.731
CC=CCS + Br -> CC(Br)CCS,-0.777,-0.282
CC=CCS + O -> CCC(O)CS,-0.500,0.011
CC=CCS + ClCl -> CC=CC(S)Cl + Cl,-1.191,-1.173
CC=CCS + Cl -> CCC(Cl)CS,-0.657,-0.175
CC=CCS + [H][H] -> CCCCS,-1.192,-0.816
CC=CCS + C -> C=CCS + CC,0.229,0.206